**Bond dissociation enthalpies of OCCC1CCOCC1, computed (isolated molecules, 298.15 K, ±0.5 kcal/mol)**

bond	radicals formed	bond dissociation enthalpy (kcal/mol)
C-C	[CH2]O + [CH2]C1CCOCC1	85.3
C-C	[CH2]CO + [CH]1CCOCC1	87.8
C-O	[OH] + [CH2]CC1CCOCC1	93.1
C-H	O[CH]CC1CCOCC1 + [H]	94.2
C-H	OCCC1C[CH]OCC1 + [H]	95.2
C-H	OCC[C]1CCOCC1 + [H]	95.9
C-H	OC[CH]C1CCOCC1 + [H]	99.0
C-H	OCCC1[CH]COCC1 + [H]	100.9
O-H	[O]CCC1CCOCC1 + [H]	103.8